Isomers, calculated (isolated molecules, 298.15 K, from a machine-learned potential, ±0.6 kcal/mol)

**C11H20N2O2**

isomer,relative enthalpy (kcal/mol)
O=C(N[C@@H]1CCCCO1)[C@H]1CCCCN1,0.0
C=C[C@@H]1[C@@H](CNC(C)=O)CN[C@H]1CCO,16.5
CC(=O)NCN(C)[C@@H]1CC[C@H]2CO[C@H]2C1,29.7
C1NC[C@@H]2[C@@H]3CCOCC[C@H]3CO[C@@H]2N1,32.3
C=C[C@@]12CN[C@]1(N(C)C)O[C@H](OCC)C2,53.5
O=[N+]([O-])[C@@H]1C[C@H]2CCCCCC[C@@H]2CN1,66.8
CN(C[N+](=O)[O-])[C@@]12CCCC[C@@H]1CCC2,71.3
O/N=C/OCC[C@@]12CCCNC[C@@H]1CC2,74.6

**C11H18O3**

isomer,relative enthalpy (kcal/mol)
CC(=O)C[C@H]1CC[C@H](CC(=O)O)CC1,0.0
CC(=O)C[C@H]1CC[C@H](OC(C)=O)CC1,5.7
COC(=O)[C@H]1CC[C@H](CC(C)=O)CC1,11.3
CC(=O)C[C@@H]1C(=O)OC[C@H]1C(C)(C)C,11.5
C=C[C@@H](COC)C[C@@H](C=C)CC(=O)O,50.2
C=C[C@@H](CCO)C[C@H](C=C)C(=O)OC,52.5